Calculated dissociation curves (isolated molecules, molecules kept rigid in the shapes that they have in contact, zero with the same shapes far apart, machine-learned potential, ±0.1 kcal/mol)

**C#CCCO and O=c1cc[nH]c(=O)[nH]1, C···H**

distance (Å): energy (kcal/mol)
1.96: -5.8
2.16: -8.1
2.36: -8.7
2.56: -8.3
2.76: -7.6
3.06: -6.4
3.36: -5.3
3.86: -3.9
4.36: -2.8
5.36: -1.5
6.36: -0.8
8.36: -0.3

**N#CC[P@@H]CCl and CNC, N···N**

2.74: -4.0
2.94: -5.9
3.14: -6.3
3.34: -6.0
3.54: -5.5
3.84: -4.5
4.14: -3.6
4.64: -2.5
5.14: -1.6
6.14: -0.8
7.14: -0.4
9.14: -0.1